Enthalpies of isomers of C5H9F2NO (calculated, gas phase, 298.15 K, from a machine-learned potential, ±1.7 kJ/mol):

| isomer | ΔH relative to the lowest isomer listed (kJ/mol) |
| --- | --- |
| FC(F)[C@@H]1CNCOC1 | 47 |
| O[C@@H]1CC[C@H](C(F)F)N1 | 0 |